Calculated geometry (gas phase, Å, at the energy minimum)

17
C6H9ClO
H -0.1593 3.6501 -0.4528
C -0.5360 0.8172 0.9585
O -0.5308 -0.5521 0.8736
C 0.0856 3.1596 0.4897
H -0.6792 -4.1183 -1.5389
Cl 2.0223 -1.1052 0.4598
H -0.3028 -2.4980 -2.3426
H -1.2898 1.1339 1.6647
H 1.0111 3.6045 0.8550
C -0.1271 -2.5560 -0.2453
H 0.2654 -0.5862 -1.0160
H -0.7051 3.3869 1.2031
C -0.3850 -3.0848 -1.4376
H -0.2015 -3.1319 0.6675
C 0.2850 -1.1385 -0.0774
C 0.2359 1.6819 0.3042
H 1.0113 1.3368 -0.3655

Structure: C=C[C@H](Cl)O/C=C/C